Bond dissociation enthalpies, calculated (gas phase, 298.15 K, some bonds left out, ±0.6 kcal/mol):

**OCCC1CCCS1**

bond: radicals formed, bond dissociation enthalpy (kcal/mol)
- O-H: [O]CCC1CCCS1 + [H] (hydrogen atom), 104.8
- C-H: OCCC1[CH]CCS1 + [H] (hydrogen atom), 98.8
- C-H: OCCC1C[CH]CS1 + [H] (hydrogen atom), 98.0
- C-H: OC[CH]C1CCCS1 + [H] (hydrogen atom), 98.0
- C-O: [OH] (hydroxyl radical) + [CH2]CC1CCCS1, 94.4
- C-H: O[CH]CC1CCCS1 + [H] (hydrogen atom), 92.7
- C-H: OCCC1CC[CH]S1 + [H] (hydrogen atom), 91.1
- C-H: OCC[C]1CCCS1 + [H] (hydrogen atom), 89.6
- C-C: [CH2]O + [CH2]C1CCCS1, 85.9
- C-C: [CH2]CO + [CH]1CCCS1, 81.6

**COC(=O)C1CCCC(NC(C)=O)N1**

- N-H: COC(=O)C1CCCC([N]C(C)=O)N1 + [H] (hydrogen atom), 107.1
- C-H: COC(=O)C1[CH]CCC(NC(C)=O)N1 + [H] (hydrogen atom), 101.4
- C-H: COC(=O)C1CC[CH]C(NC(C)=O)N1 + [H] (hydrogen atom), 100.9
- C-O: C[O] (methoxy radical) + CC(=O)NC1CCCC([C]=O)N1, 100.0
- C-H: [CH2]OC(=O)C1CCCC(NC(C)=O)N1 + [H] (hydrogen atom), 99.5
- C-H: COC(=O)C1C[CH]CC(NC(C)=O)N1 + [H] (hydrogen atom), 98.6
- C-H: [CH2]C(=O)NC1CCCC(C(=O)OC)N1 + [H] (hydrogen atom), 98.5
- C-N: COC(=O)C1CCCC([NH])N1 + C[C]=O (acetyl radical), 97.4
- N-H: COC(=O)C1CCCC(NC(C)=O)[N]1 + [H] (hydrogen atom), 96.9
- C-N: COC(=O)C1CCC[CH]N1 + CC([NH])=O, 92.0
- C-H: COC(=O)C1CCC[C](NC(C)=O)N1 + [H] (hydrogen atom), 89.9
- C-C: COC(=O)C1CCCC(N[C]=O)N1 + [CH3] (methyl radical), 88.1
- C-O: [CH3] (methyl radical) + CC(=O)NC1CCCC(C([O])=O)N1, 87.9
- C-C: CO[C]=O + CC(=O)NC1CCC[CH]N1, 86.6

**CCC(Br)c1ccc(F)cc1**

- C-F: CCC(Br)c1cc[c]cc1 + [F] (fluorine atom), 126.6
- C-H: CCC(Br)c1c[c]c(F)cc1 + [H] (hydrogen atom), 115.3
- C-H: CCC(Br)c1[c]cc(F)cc1 + [H] (hydrogen atom), 113.1
- C-C: CC[CH]Br + Fc1cc[c]cc1, 102.4
- C-H: [CH2]CC(Br)c1ccc(F)cc1 + [H] (hydrogen atom), 101.8
- C-H: C[CH]C(Br)c1ccc(F)cc1 + [H] (hydrogen atom), 95.7
- C-C: [CH3] (methyl radical) + [CH2]C(Br)c1ccc(F)cc1, 88.2
- C-H: CC[C](Br)c1ccc(F)cc1 + [H] (hydrogen atom), 88.1
- C-C: [CH2]C (ethyl radical) + Fc1ccc([CH]Br)cc1, 78.2
- C-Br: CC[CH]c1ccc(F)cc1 + [Br] (bromine atom), 59.6

**Cc1ccc(CC(C#N)CC=O)cc1**

- C-C: Cc1ccc(C[CH]CC=O)cc1 + [C]#N, 119.2
- C-H: Cc1c[c]c(CC(C#N)CC=O)cc1 + [H] (hydrogen atom), 113.0
- C-H: Cc1[c]cc(CC(C#N)CC=O)cc1 + [H] (hydrogen atom), 112.6
- C-C: Cc1cc[c]cc1 + [CH2]C(C#N)CC=O, 105.4
- C-C: [CH3] (methyl radical) + N#CC(CC=O)Cc1cc[c]cc1, 103.6
- C-H: Cc1ccc(CC(C#N)[CH]C=O)cc1 + [H] (hydrogen atom), 92.7
- C-H: Cc1ccc(C[C](C#N)CC=O)cc1 + [H] (hydrogen atom), 90.8
- C-H: Cc1ccc([CH]C(C#N)CC=O)cc1 + [H] (hydrogen atom), 90.8
- C-H: Cc1ccc(CC(C#N)C[C]=O)cc1 + [H] (hydrogen atom), 90.1
- C-H: [CH2]c1ccc(CC(C#N)CC=O)cc1 + [H] (hydrogen atom), 89.6
- C-C: [CH2]C(C#N)Cc1ccc(C)cc1 + [CH]=O (formyl radical), 85.1
- C-C: Cc1ccc(C[CH]C#N)cc1 + [CH2]C=O, 75.7
- C-C: [CH2]c1ccc(C)cc1 + N#C[CH]CC=O, 70.8